**Calculated vibrations (gas phase, harmonic)**

**C#CN1CC[C@H]2CN(C(=O)OC)CS[C@H]21, C10H14N2O2S**

Frequencies (harmonic, cm-1): 37, 54, 70, 89, 109, 133, 141, 170, 176, 246, 268, 289, 350, 381, 400, 409, 426, 478, 516, 554, 563, 607, 640, 664, 694, 722, 754, 790, 849, 858, 872, 909, 928, 944, 996, 1015, 1045, 1053, 1128, 1156, 1169, 1190, 1192, 1206, 1224, 1233, 1261, 1270, 1280, 1299, 1305, 1326, 1338, 1347, 1373, 1379, 1416, 1443, 1470, 1478, 1496, 1502, 1506, 1514, 1538, 1770, 2189, 2994, 3046, 3054, 3065, 3067, 3082, 3085, 3097, 3117, 3140, 3150, 3177, 3178, 3473
Zero-point energy: 148.6 kcal/mol
Entropy at 298.15 K (vibrations below 60 cm^-1 counted as 60): 507.4 J/(mol K)
Rotational constants (GHz): 1.162, 0.363, 0.302

**C#CN1CC[C@H]2CN(C(=O)OC)CS[C@@H]21, C10H14N2O2S**

Frequencies (harmonic, cm-1): 34, 50, 81, 87, 120, 132, 144, 169, 178, 260, 281, 296, 345, 380, 393, 409, 430, 460, 514, 521, 562, 572, 617, 653, 670, 708, 757, 792, 847, 866, 897, 905, 952, 956, 998, 1018, 1096, 1111, 1119, 1150, 1164, 1190, 1197, 1207, 1224, 1234, 1257, 1270, 1284, 1298, 1310, 1324, 1335, 1355, 1377, 1383, 1414, 1437, 1469, 1483, 1496, 1500, 1503, 1512, 1532, 1772, 2190, 2945, 3037, 3046, 3055, 3058, 3065, 3067, 3100, 3122, 3147, 3151, 3178, 3184, 3471
Zero-point energy: 148.5 kcal/mol
Entropy at 298.15 K (vibrations below 60 cm^-1 counted as 60): 506.3 J/(mol K)
Rotational constants (GHz): 1.125, 0.341, 0.292

**NCc1c(O)ccc2noc(CCO)c12, C10H12N2O3**

Frequencies (harmonic, cm-1): 37, 60, 86, 127, 140, 177, 210, 226, 245, 282, 318, 322, 362, 390, 430, 462, 466, 504, 529, 592, 625, 665, 682, 716, 777, 822, 825, 838, 870, 899, 939, 958, 974, 983, 1018, 1050, 1058, 1090, 1097, 1120, 1161, 1174, 1193, 1266, 1268, 1275, 1327, 1335, 1356, 1374, 1397, 1428, 1450, 1470, 1482, 1492, 1503, 1514, 1529, 1585, 1636, 1651, 1693, 3020, 3034, 3062, 3073, 3116, 3125, 3199, 3220, 3415, 3499, 3586, 3858
Zero-point energy: 136.9 kcal/mol
Entropy at 298.15 K (vibrations below 60 cm^-1 counted as 60): 479.1 J/(mol K)
Rotational constants (GHz): 0.785, 0.587, 0.363

**C=C/C=C(/CF)C(=O)C(F)F, C7H7F3O**

Frequencies (harmonic, cm-1): 33, 54, 91, 114, 139, 173, 204, 261, 318, 328, 355, 400, 451, 548, 586, 637, 686, 718, 895, 934, 954, 963, 1021, 1029, 1040, 1081, 1124, 1162, 1211, 1261, 1269, 1320, 1372, 1389, 1408, 1432, 1465, 1523, 1632, 1677, 1768, 3080, 3109, 3133, 3139, 3148, 3227, 3250
Zero-point energy: 81.6 kcal/mol
Entropy at 298.15 K (vibrations below 60 cm^-1 counted as 60): 440.4 J/(mol K)
Rotational constants (GHz): 1.482, 0.725, 0.560

**N=CS, CH3NS**

Frequencies (harmonic, cm-1): 377, 425, 722, 729, 935, 1057, 1207, 1383, 1634, 2701, 3079, 3482
Zero-point energy: 25.3 kcal/mol
Entropy at 298.15 K (vibrations below 60 cm^-1 counted as 60): 266.3 J/(mol K)
Rotational constants (GHz): 58.052, 6.113, 5.530

**C=CCCC(=O)Cc1ccccc1, C12H14O**

Frequencies (harmonic, cm-1): 35, 46, 48, 90, 106, 129, 215, 256, 293, 316, 389, 410, 477, 480, 528, 545, 607, 629, 643, 712, 753, 793, 805, 858, 861, 921, 930, 935, 971, 990, 998, 1007, 1019, 1024, 1031, 1050, 1085, 1113, 1119, 1174, 1200, 1202, 1219, 1234, 1266, 1302, 1331, 1334, 1364, 1383, 1411, 1450, 1471, 1476, 1480, 1489, 1532, 1632, 1651, 1696, 1774, 3026, 3038, 3055, 3072, 3084, 3122, 3145, 3155, 3169, 3178, 3188, 3198, 3208, 3238
Zero-point energy: 143.2 kcal/mol
Entropy at 298.15 K (vibrations below 60 cm^-1 counted as 60): 464.9 J/(mol K)
Rotational constants (GHz): 1.254, 0.576, 0.503